## Computed oxime formation with NO by substituent (gas phase, 298.15 K, ±3 kJ/mol)

substituent	molecule	product	reaction enthalpy (kJ/mol)
H	Cc1ccc(CC=O)cc1	Cc1ccc(CC=NO)cc1 + O	-55
vinyl	C=CC(=O)Cc1ccc(C)cc1	C=CC(Cc1ccc(C)cc1)=NO + O	-54
methyl	CC(=O)Cc1ccc(C)cc1	CC(Cc1ccc(C)cc1)=NO + O	-48
cyanomethyl	Cc1ccc(CC(=O)CC#N)cc1	Cc1ccc(CC(CC#N)=NO)cc1 + O	-47
2-furyl	Cc1ccc(CC(=O)c2ccco2)cc1	Cc1ccc(CC(=NO)c2ccco2)cc1 + O	-46
cyclobutyl	Cc1ccc(CC(=O)C2CCC2)cc1	Cc1ccc(CC(=NO)C2CCC2)cc1 + O	-43
4-fluorophenyl	Cc1ccc(CC(=O)c2ccc(F)cc2)cc1	Cc1ccc(CC(=NO)c2ccc(F)cc2)cc1 + O	-43
2-thienyl	Cc1ccc(CC(=O)c2cccs2)cc1	Cc1ccc(CC(=NO)c2cccs2)cc1 + O	-43
hydroxymethyl	Cc1ccc(CC(=O)CO)cc1	Cc1ccc(CC(CO)=NO)cc1 + O	-38